**Computed isomers (isolated molecules, 298.15 K)**

C11H17N7 (±1.2 kJ/mol)

isomer,ΔH relative to the lowest isomer listed (kJ/mol)
C/C(=C/CNCCCc1nnc[nH]1)c1nnc[nH]1,0.0
C/C(=C\CNCCCc1nnc[nH]1)c1nnc[nH]1,3.4

C9H15NO2 (±0.9 kJ/mol)

isomer,ΔH relative to the lowest isomer listed (kJ/mol)
N#CCC[C@@H](O)[C@H](O)C1CCC1,0.0
N#CCC[C@@H](O)[C@@H](O)C1CCC1,4.3

C17H23N3S (±1.3 kJ/mol)

isomer,ΔH relative to the lowest isomer listed (kJ/mol)
C#CCC(C)(C)[C@@H]1CCCc2nsnc2[C@@H]1/N=C/C1CC1,0.0
C#CCC(C)(C)[C@@H]1CCCc2nsnc2[C@@H]1/N=C\C1CC1,4.5
C#CCC(C)(C)[C@@H]1CCCc2nsnc2[C@H]1/N=C/C1CC1,5.5
C#CCC(C)(C)[C@@H]1CCCc2nsnc2[C@H]1/N=C\C1CC1,13.2

C3H2ClFN4O2S (±2 kJ/mol)

isomer,ΔH relative to the lowest isomer listed (kJ/mol)
NS(=O)(=O)c1nc(F)nc(Cl)n1,0.0
NS(=O)(=O)c1nnc(Cl)nc1F,124.5
O=[N+]([O-])C[C@@](F)(Cl)c1nnsn1,317.7

C10H14O2 (±0.9 kJ/mol)

isomer,ΔH relative to the lowest isomer listed (kJ/mol)
C=C[C@@H](C#CC)OC/C=C/OC,0.0
C=C[C@@H](C#CC)OC/C=C\OC,6.7

C7H10F3NO2 (±1 kJ/mol)

isomer,ΔH relative to the lowest isomer listed (kJ/mol)
C=C[C@@H](CO)N/C=C\OC(F)(F)F,0.0
C=C[C@@H](CO)N/C=C/OC(F)(F)F,6.1

C8H11N5O4S (±3 kJ/mol)

isomer,ΔH relative to the lowest isomer listed (kJ/mol)
COC(=O)[C@@H](N)C(=O)N(C(=O)CN)c1cnns1,0.0
CN[C@@](CC(=O)O)(C(N)=O)/C(=N\O)c1nncs1,48.7
CO[C@@]1(C(=O)O)NCSC[C@@H]1/N=N/c1ncon1,187.2
COCc1cc2nonc2c(NN)c1S(N)(=O)=O,300.3

C13H14S (±3 kJ/mol)

isomer,ΔH relative to the lowest isomer listed (kJ/mol)
CC(C)c1ccc2cccc(S)c2c1,0.0
CCc1ccc(-c2ccc(C)cc2)s1,27.0
Cc1ccc(CCc2cccs2)cc1,42.1
Cc1ccc([C@H]2C=C[C@H](S)C=C2)cc1,112.9
C=C(C)/C=C/C=C/C=C/c1cccs1,205.5
C#CC[C@@H]1C=CCC[C@H]1c1cccs1,252.1